# Reaction energies, calculated (isolated molecules, 298.15 K, ±0.7 kcal/mol)

reaction: type | reaction enthalpy (kcal/mol) | Gibbs energy of reaction (kcal/mol) | log10 K
- CC(C)c1cccc(NC(=O)CC2CC2)c1 + hydrogen, [H][H] → CC(C)CC(=O)Nc1cccc(C(C)C)c1: opening of the three-membered ring with hydrogen | -37.9 | -29.9 | 21.9
- O=C(CF)CCO → C=CC(=O)CF + water, O: loss of water | 10.8 | -0.7 | 0.5
- O=CCOc1cccc(C(F)(F)F)c1 + hydroxylamine, NO → ON=CCOc1cccc(C(F)(F)F)c1 + water, O: oxime formation | -14.1 | -11.8 | 8.6
- OB(O)c1cccnc1S + nitric acid, O[N+](=O)[O-] → O=[N+]([O-])c1ccnc(S)c1B(O)O + water, O: nitration of the aromatic ring with nitric acid | -26.0 | -24.7 | 18.1
- CS(=O)(=O)N1CC(Cl)CC1=O + chlorine, ClCl → O=C1CC(Cl)CN1S(=O)(=O)CCl + hydrogen chloride, Cl: chlorination of a saturated carbon | -22.7 | -21.9 | 16.0
- C#CC1(Cl)C(C=C)CSCC1(CC(F)(F)F)C(=O)O → C#CC1=C(C=C)CSCC1(CC(F)(F)F)C(=O)O + hydrogen chloride, Cl: loss of hydrogen chloride | 2.1 | -9.4 | 6.9
- COC(=O)COC=CSC + chlorine, ClCl → CSC=COCC(=O)OCCl + hydrogen chloride, Cl: chlorination of a saturated carbon | -26.5 | -26.1 | 19.1
- NCc1cc2n[nH]nc2cc1C(N)=O + methane, C → Cc1cc2n[nH]nc2cc1CN + formamide, NC=O: exchange of groups with methane | 9.2 | 5.9 | -4.4
- CS(=O)(=O)C1CC1C1CC1 + hydrogen, [H][H] → CS(=O)(=O)CCCC1CC1: opening of the three-membered ring with hydrogen | -33.6 | -25.2 | 18.4
- C=C(C)C1CC(=O)N1 + chlorine, ClCl → C=C(CCl)C1CC(=O)N1 + hydrogen chloride, Cl: chlorination of a saturated carbon | -26.8 | -26.2 | 19.2
- NC(=O)COC(=O)CCl + water, O → ammonia, N + O=C(O)COC(=O)CCl: hydrolysis of the C(=O)-N bond | 2.6 | 2.9 | -2.1
- CC(=O)NCNC(=O)CC1CC1 + methane, C → CC(=O)NCNC=O + ethylcyclopropane, CCC1CC1: exchange of groups with methane | 9.8 | 7.1 | -5.2